Computed tautomers (isolated molecules, 298.15 K, ±0.02 eV)

tautomer A: tautomer B | ΔH (A to B) (eV) | ΔG (A to B) (eV) | B at equilibrium (%)
- CCC1CC(C)=C(O)O1: CCC1CC(C)C(=O)O1 | -1.053 | -1.019 | >99
- CCC1CC(C2CC2)=C(O)O1: CCC1CC(C2CC2)C(=O)O1 | -1.029 | -1.042 | >99
- CCC1CC(C=O)=C(O)O1: CCC1CC(C=O)C(=O)O1 | -0.339 | -0.373 | >99
- CCC1CC(=CO)C(=O)O1: CCC1CC(C=O)C(=O)O1 | 0.034 | 0.001 | 49
- CCC1CC(CN)=C(O)O1: CCC1CC(CN)C(=O)O1 | -0.970 | -0.972 | >99